## Calculated proton affinities (isolated molecules, 298.15 K, machine-learned potential, ±0.5 kcal/mol)

### N=CCc1ccccc1

ion formed: atom; proton affinity (kcal/mol)
[NH2+]=CCc1ccccc1: N; 223.6

### C=COCC(=C)CC#N

C=COCC(=C)CC#[NH+]: N; 194.0
C=C[OH+]CC(=C)CC#N: O; 190.5

### N#CCC1CNC1=O

N#CCC1CNC1=[OH+]: O; 202.5
[NH+]#CCC1CNC1=O: N; 191.0

### CCc1ccc(O)nn1

CCc1ccc(O)n[nH+]1: N; 224.6
CCc1ccc(O)[nH+]n1: N; 220.3
CCc1ccc([OH2+])nn1: O; 171.1